Effects of one substituent, computed (isolated molecules, 298.15 K, from a machine-learned potential, ±2 kJ/mol)

Bond dissociation enthalpy

substituent    molecule                product                          bond dissociation enthalpy (kJ/mol)
carboxy        O=CC(=O)CCC(=O)C(=O)O   O=CC(=O)C[CH]C(=O)C(=O)O + [H]   387
H              O=CCCC(=O)C=O           O=C[CH]CC(=O)C=O + [H]           388
methyl         CC(=O)CCC(=O)C=O        CC(=O)[CH]CC(=O)C=O + [H]        390
allyl          C=CCC(=O)CCC(=O)C=O     C=CCC(=O)[CH]CC(=O)C=O + [H]     391
carboxymethyl  O=CC(=O)CCC(=O)CC(=O)O  O=CC(=O)C[CH]C(=O)CC(=O)O + [H]  392
chloro         O=CC(=O)CCC(=O)Cl       O=CC(=O)C[CH]C(=O)Cl + [H]       397

Deprotonation enthalpy

substituent      molecule                        product                             deprotonation enthalpy (kJ/mol)
nitro            CC(=O)CNc1cccc([N+](=O)[O-])c1  CC(=O)[CH-]Nc1cccc([N+](=O)[O-])c1  1450
trifluoromethyl  CC(=O)CNc1cccc(C(F)(F)F)c1      CC(=O)[CH-]Nc1cccc(C(F)(F)F)c1      1460
formyl           CC(=O)CNc1cccc(C=O)c1           CC(=O)[CH-]Nc1cccc(C=O)c1           1463
bromo            CC(=O)CNc1cccc(Br)c1            CC(=O)[CH-]Nc1cccc(Br)c1            1465
chloro           CC(=O)CNc1cccc(Cl)c1            CC(=O)[CH-]Nc1cccc(Cl)c1            1467
acetyl           CC(=O)CNc1cccc(C(C)=O)c1        CC(=O)[CH-]Nc1cccc(C(C)=O)c1        1467
carbamoyl        CC(=O)CNc1cccc(C(N)=O)c1        CC(=O)[CH-]Nc1cccc(C(N)=O)c1        1468
carboxy          CC(=O)CNc1cccc(C(=O)O)c1        CC(=O)[CH-]Nc1cccc(C(=O)O)c1        1468
mercapto         CC(=O)CNc1cccc(S)c1             CC(=O)[CH-]Nc1cccc(S)c1             1471
methoxycarbonyl  COC(=O)c1cccc(NCC(C)=O)c1       COC(=O)c1cccc(N[CH-]C(C)=O)c1       1472
ethynyl          C#Cc1cccc(NCC(C)=O)c1           C#Cc1cccc(N[CH-]C(C)=O)c1           1473
acetamido        CC(=O)CNc1cccc(NC(C)=O)c1       CC(=O)[CH-]Nc1cccc(NC(C)=O)c1       1473
vinyl            C=Cc1cccc(NCC(C)=O)c1           C=Cc1cccc(N[CH-]C(C)=O)c1           1477
hydroxy          CC(=O)CNc1cccc(O)c1             CC(=O)[CH-]Nc1cccc(O)c1             1478
isopropyl        CC(=O)CNc1cccc(C(C)C)c1         CC(=O)[CH-]Nc1cccc(C(C)C)c1         1484
H                CC(=O)CNc1ccccc1                CC(=O)[CH-]Nc1ccccc1                1484
cyclopropyl      CC(=O)CNc1cccc(C2CC2)c1         CC(=O)[CH-]Nc1cccc(C2CC2)c1         1484
tert-butyl       CC(=O)CNc1cccc(C(C)(C)C)c1      CC(=O)[CH-]Nc1cccc(C(C)(C)C)c1      1484
amino            CC(=O)CNc1cccc(N)c1             CC(=O)[CH-]Nc1cccc(N)c1             1486
dimethylamino    CC(=O)CNc1cccc(N(C)C)c1         CC(=O)[CH-]Nc1cccc(N(C)C)c1         1488

Proton affinity

substituent      molecule                       product                        proton affinity (kJ/mol)
cyano            N#Cc1cccc(C#N)n1               N#Cc1cccc(C#N)[nH+]1           818
nitro            N#Cc1cccc([N+](=O)[O-])n1      N#Cc1cccc([N+](=O)[O-])[nH+]1  820
fluoro           N#Cc1cccc(F)n1                 N#Cc1cccc(F)[nH+]1             829
trifluoromethyl  N#Cc1cccc(C(F)(F)F)n1          N#Cc1cccc(C(F)(F)F)[nH+]1      833
methylsulfonyl   CS(=O)(=O)c1cccc(C#N)n1        CS(=O)(=O)c1cccc(C#N)[nH+]1    847
bromo            N#Cc1cccc(Br)n1                N#Cc1cccc(Br)[nH+]1            854
formyl           N#Cc1cccc(C=O)n1               N#Cc1cccc(C=O)[nH+]1           855
carboxy          N#Cc1cccc(C(=O)O)n1            N#Cc1cccc(C(=O)O)[nH+]1        862
H                N#Cc1ccccn1 (2-cyanopyridine)  N#Cc1cccc[nH+]1                871
acetyl           CC(=O)c1cccc(C#N)n1            CC(=O)c1cccc(C#N)[nH+]1        873
ethynyl          C#Cc1cccc(C#N)n1               C#Cc1cccc(C#N)[nH+]1           878
methoxy          COc1cccc(C#N)n1                COc1cccc(C#N)[nH+]1            878
methylthio       CSc1cccc(C#N)n1                CSc1cccc(C#N)[nH+]1            884
methoxycarbonyl  COC(=O)c1cccc(C#N)n1           COC(=O)c1cccc(C#N)[nH+]1       888
acetoxy          CC(=O)Oc1cccc(C#N)n1           CC(=O)Oc1cccc(C#N)[nH+]1       890
ethyl            CCc1cccc(C#N)n1                CCc1cccc(C#N)[nH+]1            895
isopropyl        CC(C)c1cccc(C#N)n1             CC(C)c1cccc(C#N)[nH+]1         899
hydroxymethyl    N#Cc1cccc(CO)n1                N#Cc1cccc(CO)[nH+]1            901
tert-butyl       CC(C)(C)c1cccc(C#N)n1          CC(C)(C)c1cccc(C#N)[nH+]1      907
aminomethyl      N#Cc1cccc(CN)n1                N#Cc1cccc(CN)[nH+]1            926